Relaxed molecules: calculated positions (Å); atoms in the order of the SMILES, hydrogens last

atom x y z
C1 -0.97 2.12 -0.25
N2 0.41 1.86 0.16
C3 1.30 2.84 -0.43
C4 0.82 0.53 -0.21
C5 0.17 -0.56 0.60
O6 -0.65 -0.41 1.48
C7 0.63 -1.98 0.28
O8 1.71 -2.21 -0.21
C9 -0.30 -3.09 0.73
N10 -1.64 -2.89 0.10
O11 -2.59 -3.47 0.60
O12 -1.67 -2.18 -0.89
H13 -1.24 3.13 0.06
H14 -1.64 1.42 0.23
H15 -1.09 2.04 -1.34
H16 2.32 2.66 -0.09
H17 1.00 3.83 -0.12
H18 1.30 2.80 -1.53
H19 0.63 0.29 -1.27
H20 1.89 0.41 -0.07
H21 -0.45 -3.09 1.81
H22 0.07 -4.05 0.39

SMILES: CN(C)CC(=O)C(=O)C[N+](=O)[O-]

---

atom x y z
C1 1.02 -1.58 1.76
S2 0.56 -1.86 0.04
C3 0.12 -0.23 -0.50
C4 -0.93 -0.11 -1.33
Si5 -2.11 -1.48 -1.76
C6 1.01 0.87 -0.07
C7 0.63 1.70 1.14
C8 0.60 2.31 -0.23
H9 0.18 -1.20 2.34
H10 1.86 -0.89 1.84
H11 1.33 -2.55 2.15
H12 -1.08 0.87 -1.78
H13 -1.45 -2.60 -2.46
H14 -2.77 -2.00 -0.55
H15 -3.14 -0.92 -2.66
H16 2.07 0.66 -0.17
H17 -0.33 1.47 1.59
H18 1.41 1.99 1.82
H19 1.38 3.01 -0.49
H20 -0.36 2.52 -0.67

SMILES: CS/C(=C\[SiH3])C1CC1

---

atom x y z
N1 -1.95 -0.92 -2.45
C2 -1.12 -0.42 -1.83
C3 -0.05 0.24 -1.03
N4 0.08 1.65 -1.34
C5 1.28 -0.46 -1.34
C6 1.76 -0.36 -2.76
O7 1.21 0.29 -3.62
C8 -0.35 0.06 0.46
C9 0.27 0.91 1.37
C10 0.06 0.74 2.74
C11 -0.77 -0.28 3.20
C12 -1.39 -1.12 2.29
C13 -1.19 -0.95 0.92
H14 -0.77 2.14 -1.07
H15 0.20 1.76 -2.34
H16 1.23 -1.52 -1.07
H17 2.05 -0.02 -0.69
H18 2.68 -0.92 -2.98
H19 0.91 1.70 1.01
H20 0.54 1.40 3.44
H21 -0.94 -0.40 4.26
H22 -2.05 -1.91 2.63
H23 -1.69 -1.61 0.22

SMILES: N#C[C@](N)(CC=O)c1ccccc1

---

atom x y z
C1 1.12 1.42 1.49
P2 0.55 2.18 -0.08
C3 -0.97 3.02 0.50
C4 -0.18 0.67 -0.94
C5 -1.14 -0.10 -0.10
C6 -0.93 -1.34 0.33
C7 0.28 -2.16 -0.05
C8 -0.20 -3.42 -0.76
O9 0.01 -4.54 -0.37
C10 1.19 -1.41 -0.98
C11 0.97 -0.16 -1.40
H12 0.32 0.89 2.01
H13 1.50 2.21 2.14
H14 1.93 0.73 1.29
H15 -0.68 3.92 1.05
H16 -1.57 3.33 -0.35
H17 -1.58 2.40 1.16
H18 -0.70 1.11 -1.80
H19 -2.06 0.40 0.20
H20 -1.66 -1.83 0.96
H21 0.82 -2.49 0.84
H22 -0.76 -3.23 -1.69
H23 2.07 -1.94 -1.33
H24 1.67 0.31 -2.08

SMILES: CP(C)[C@@H]1C=C[C@@H](C=O)C=C1